Computed geometry (isolated molecules, Å, at the energy minimum)

CC(C)C[C@@H](O)[C@H](N)O, C6H15NO2

Rotational constants (GHz): 3.065, 0.815, 0.744

24
C6H15NO2
C -0.461 -1.634 -1.771
C 0.701 -1.155 -0.910
C 1.978 -1.080 -1.737
C 0.423 0.205 -0.272
C -0.779 0.237 0.645
O -0.563 -0.700 1.690
C -1.021 1.616 1.253
N 0.026 2.107 2.115
O -2.208 1.468 2.017
H -0.688 -0.903 -2.551
H -0.212 -2.575 -2.260
H -1.365 -1.795 -1.184
H 0.849 -1.873 -0.101
H 1.862 -0.366 -2.556
H 2.221 -2.049 -2.172
H 2.825 -0.759 -1.130
H 1.302 0.512 0.301
H 0.276 0.949 -1.063
H -1.685 -0.027 0.090
H -1.317 -0.616 2.282
H -1.174 2.345 0.451
H 0.740 2.588 1.588
H 0.458 1.332 2.604
H -2.188 2.173 2.670

CN[C@@]1(C(=O)OC)[C@@H](C)[C@@H](NN)[C@@H]1/N=N/c1ccc(C)nn1, C13H21N7O2

Rotational constants (GHz): 0.450, 0.164, 0.142

43
C13H21N7O2
C -1.875 -0.853 3.635
N -1.051 -1.305 2.518
C -0.202 -0.274 1.978
C -1.009 0.929 1.486
O -2.112 0.825 1.009
O -0.365 2.096 1.604
C -1.064 3.216 1.048
C 1.094 0.077 2.780
C 1.534 -1.011 3.743
C 1.862 0.059 1.432
N 3.152 -0.586 1.395
N 3.720 -0.607 0.085
C 0.713 -0.758 0.816
N 0.286 -0.356 -0.506
N 0.328 -1.281 -1.338
C -0.153 -0.865 -2.620
C -1.191 0.064 -2.755
C -1.583 0.344 -4.038
C -0.915 -0.300 -5.090
C -1.286 -0.053 -6.519
N 0.067 -1.176 -4.878
N 0.436 -1.476 -3.632
H -2.575 -0.055 3.369
H -1.229 -0.494 4.434
H -2.442 -1.698 4.020
H -1.654 -1.640 1.776
H -0.420 4.073 1.212
H -2.019 3.349 1.547
H -1.232 3.058 -0.014
H 1.073 1.047 3.271
H 1.544 -1.988 3.269
H 0.871 -1.059 4.605
H 2.541 -0.801 4.104
H 1.870 1.060 0.982
H 3.805 -0.086 1.985
H 3.351 -1.420 -0.391
H 3.422 0.209 -0.446
H 0.890 -1.832 0.885
H -1.647 0.506 -1.880
H -2.386 1.038 -4.246
H -1.315 1.014 -6.733
H -0.562 -0.532 -7.171
H -2.274 -0.462 -6.732

CN[C@@]1(C(=O)OC)[C@@H](C)[C@@H](NN)[C@@H]1/N=N\c1ccc(C)nn1, C13H21N7O2

Rotational constants (GHz): 0.433, 0.190, 0.170

43
C13H21N7O2
C -1.019 3.329 -1.358
N -0.903 2.003 -0.760
C 0.282 1.287 -1.166
C 0.306 1.064 -2.674
O 1.313 1.061 -3.337
O -0.911 0.837 -3.169
C -0.919 0.483 -4.557
C 1.701 1.707 -0.651
C 1.671 2.506 0.640
C 2.008 0.206 -0.444
N 2.853 -0.145 0.659
N 3.087 -1.539 0.840
C 0.467 -0.079 -0.449
N 0.042 -1.217 -1.243
N -0.627 -2.152 -0.767
C -0.948 -2.204 0.627
C -2.290 -2.355 0.993
C -2.540 -2.500 2.332
C -1.447 -2.525 3.215
C -1.638 -2.683 4.691
N -0.192 -2.413 2.789
N 0.056 -2.244 1.485
H -1.835 3.864 -0.877
H -0.109 3.932 -1.272
H -1.263 3.227 -2.414
H -0.897 2.087 0.247
H -0.480 1.277 -5.155
H -1.962 0.339 -4.812
H -0.354 -0.434 -4.707
H 2.329 2.192 -1.393
H 1.052 2.036 1.408
H 2.678 2.598 1.043
H 1.283 3.510 0.473
H 2.430 -0.214 -1.356
H 2.495 0.206 1.536
H 3.704 -1.841 0.099
H 2.215 -2.060 0.787
H 0.041 -0.031 0.553
H -3.064 -2.350 0.241
H -3.547 -2.606 2.711
H -2.256 -3.552 4.911
H -2.137 -1.808 5.107
H -0.672 -2.798 5.172

CN[C@@]1(C(=O)OC)[C@H](/N=N\c2ccc(C)nn2)[C@@H](NN)[C@@H]1C, C13H21N7O2

Rotational constants (GHz): 0.577, 0.183, 0.163

43
C13H21N7O2
C -1.647 3.568 -1.360
N -0.475 2.829 -0.903
C -0.589 1.402 -1.083
C -0.550 0.906 -2.524
O -0.864 -0.206 -2.873
O -0.067 1.830 -3.364
C 0.122 1.363 -4.705
C 0.444 0.577 -0.269
N 1.558 0.095 -1.089
N 2.314 -0.811 -0.703
C 2.183 -1.373 0.608
C 2.063 -2.762 0.721
C 2.009 -3.264 1.995
C 2.139 -2.365 3.069
C 2.092 -2.832 4.489
N 2.318 -1.062 2.879
N 2.321 -0.559 1.639
C -0.719 -0.380 0.169
N -0.882 -0.926 1.493
N -0.640 -0.073 2.598
C -1.704 0.727 -0.237
C -3.043 0.321 -0.810
H -2.498 3.317 -0.729
H -1.455 4.633 -1.251
H -1.917 3.369 -2.403
H 0.342 3.157 -1.402
H 0.547 2.200 -5.246
H 0.802 0.515 -4.708
H -0.828 1.064 -5.139
H 0.819 1.197 0.543
H 2.007 -3.379 -0.164
H 1.888 -4.322 2.183
H 2.866 -3.575 4.679
H 2.237 -1.986 5.153
H 1.128 -3.290 4.706
H -0.777 -1.208 -0.540
H -0.332 -1.760 1.626
H -1.424 0.556 2.692
H 0.207 0.476 2.473
H -1.837 1.390 0.621
H -3.625 1.188 -1.123
H -2.920 -0.339 -1.665
H -3.614 -0.208 -0.046